## Conformers (calculated, isolated molecules, atoms numbered as in the SMILES, hydrogens last, machine-learned potential, ±0.004 eV)

### COCNC(=O)[C@@H](C)N

conformer  shape                                                                                                                      energy above the lowest (eV)
1          C1-O2-C3-N4 70°; O2-C3-N4-C5 -100°; C3-N4-C5-O6 -3°; N4-C5-C7-C8 -103°; C5-C7-N9-H20 -161°                                 0.000
2          C1-O2-C3-N4 70°; O2-C3-N4-C5 -102°; C3-N4-C5-O6 -1°; N4-C5-C7-C8 -146°; C5-C7-N9-H20 -84°                                  0.020
3          C1-O2-C3-N4 -175°; O2-C3-N4-C5 94°; C3-N4-C5-O6 9°; N4-C5-C7-C8 -98°; C5-C7-N9-H20 -163°                                   0.081
4          C1-O2-C3-N4 -68°; O2-C3-N4-C5 -92°; C3-N4-C5-O6 -2°; N4-C5-C7-C8 -145°; C5-C7-N9-H20 -85°; hydrogen bond N4-H···N9 2.13 Å  0.101

### COC(=O)[C@@H]1C[C@H]2OC[C@@H]3CCCC[C@@]32C1

conformer  shape                                                                                             energy above the lowest (eV)
1          C1-O2-C3-O4 -1°; O2-C3-C5-C6 -113°; C9 on C10 equatorial; C16 on C15 equatorial; C7 on C15 axial  0.000
2          C1-O2-C3-O4 -2°; O2-C3-C5-C6 -91°; C9 on C10 equatorial; C16 on C15 equatorial; C7 on C15 axial   0.001
3          C1-O2-C3-O4 -1°; O2-C3-C5-C6 51°; C9 on C10 equatorial; C16 on C15 equatorial; C7 on C15 axial    0.041
4          C1-O2-C3-O4 0°; O2-C3-C5-C6 -135°; C9 on C10 axial; C16 on C15 axial; C7 on C15 equatorial        0.056
5          C1-O2-C3-O4 0°; O2-C3-C5-C6 -121°; C9 on C10 axial; C16 on C15 axial; C7 on C15 equatorial        0.057